Conformers (computed, gas phase, atoms numbered as in the SMILES, hydrogens last, machine-learned potential, ±0.1 kcal/mol)

N#Cc1ccc(O[C@H]2CCN[C@H](S(N)(=O)=O)C2)cc1

| conformer | shape | relative energy (kcal/mol) |
| --- | --- | --- |
| 1 | C5-C6-O7-C8 -2°; C6-O7-C8-C9 160°; N11-C12-S13-N14 54°; C12-S13-N14-H29 75°; O7 on C8 equatorial; S13 on C12 axial | 0.00 |
| 2 | C5-C6-O7-C8 -2°; C6-O7-C8-C9 160°; N11-C12-S13-N14 49°; C12-S13-N14-H29 -108° | 3.29 |
| 3 | C5-C6-O7-C8 177°; C6-O7-C8-C9 76°; N11-C12-S13-N14 -53°; C12-S13-N14-H29 97° | 4.41 |
| 4 | C5-C6-O7-C8 0°; C6-O7-C8-C9 74°; N11-C12-S13-N14 -68°; C12-S13-N14-H29 -116° | 4.66 |
| 5 | C5-C6-O7-C8 177°; C6-O7-C8-C9 163°; N11-C12-S13-N14 55°; C12-S13-N14-H29 -129° | 4.71 |

N#Cc1ccc(O[C@H]2CCN[C@@H](S(N)(=O)=O)C2)cc1

| conformer | shape | relative energy (kcal/mol) |
| --- | --- | --- |
| 1 | C5-C6-O7-C8 -176°; C6-O7-C8-C9 78°; N11-C12-S13-N14 62°; C12-S13-N14-H29 75°; O7 on C8 equatorial; S13 on C12 equatorial | 0.00 |
| 2 | C5-C6-O7-C8 179°; C6-O7-C8-C9 162°; N11-C12-S13-N14 -66°; C12-S13-N14-H29 95°; O7 on C8 equatorial; S13 on C12 equatorial | 0.93 |
| 3 | C5-C6-O7-C8 -13°; C6-O7-C8-C9 169°; N11-C12-S13-N14 -67°; C12-S13-N14-H29 134°; O7 on C8 axial; S13 on C12 axial | 1.23 |
| 4 | C5-C6-O7-C8 -167°; C6-O7-C8-C9 69°; N11-C12-S13-N14 -69°; C12-S13-N14-H29 135°; O7 on C8 axial; S13 on C12 axial | 1.46 |
| 5 | C5-C6-O7-C8 -1°; C6-O7-C8-C9 160°; N11-C12-S13-N14 52°; C12-S13-N14-H29 119°; O7 on C8 equatorial; S13 on C12 equatorial | 2.74 |

O=C(O[C@H]1CC[C@]2(F)CNCN[C@H]2N1)[C@]12COC[C@@H]1CCN2

| conformer | shape | relative energy (kcal/mol) |
| --- | --- | --- |
| 1 | O1-C2-O3-C4 -8°; C2-O3-C4-C5 146°; O1-C2-C15-C16 102°; O3 on C4 equatorial; F8 on C7 axial; C9 on C7 equatorial; N12 on C13 equatorial; C6 on C7 equatorial; F8 on C7 axial; N14 on C13 equatorial | 0.00 |
| 2 | O1-C2-O3-C4 -1°; C2-O3-C4-C5 173°; O1-C2-C15-C16 -139°; O3 on C4 equatorial; F8 on C7 axial; C9 on C7 equatorial; N12 on C13 equatorial; C6 on C7 equatorial; F8 on C7 axial; N14 on C13 equatorial; hydrogen bond N14-H···O1 2.24 Å | 1.98 |
| 3 | O1-C2-O3-C4 -2°; C2-O3-C4-C5 81°; O1-C2-C15-C16 107°; O3 on C4 equatorial; F8 on C7 axial; C9 on C7 equatorial; N12 on C13 equatorial; C6 on C7 equatorial; F8 on C7 axial; N14 on C13 equatorial | 4.31 |
| 4 | O1-C2-O3-C4 1°; C2-O3-C4-C5 83°; O1-C2-C15-C16 -135° | 5.19 |

COC(=O)CC(=O)/N=C/c1ccc([N+](=O)[O-])cc1

| conformer | shape | relative energy (kcal/mol) |
| --- | --- | --- |
| 1 | C1-O2-C3-O4 -1°; O2-C3-C5-C6 175°; C3-C5-C6-O7 109°; C5-C6-N8-C9 118°; N8-C9-C10-C11 -1° | 0.00 |
| 2 | C1-O2-C3-O4 -1°; O2-C3-C5-C6 172°; C3-C5-C6-O7 111°; C5-C6-N8-C9 120°; N8-C9-C10-C11 0° | 0.01 |
| 3 | C1-O2-C3-O4 1°; O2-C3-C5-C6 -179°; C3-C5-C6-O7 -106°; C5-C6-N8-C9 -113°; N8-C9-C10-C11 4° | 0.04 |

COC(=O)CC(=O)/N=C\c1ccc([N+](=O)[O-])cc1

| conformer | shape | relative energy (kcal/mol) |
| --- | --- | --- |
| 1 | C1-O2-C3-O4 -1°; O2-C3-C5-C6 -89°; C3-C5-C6-O7 119°; C5-C6-N8-C9 94°; N8-C9-C10-C11 -148° | 0.00 |
| 2 | C1-O2-C3-O4 1°; O2-C3-C5-C6 -161°; C3-C5-C6-O7 -128°; C5-C6-N8-C9 -111°; N8-C9-C10-C11 -30° | 0.90 |
| 3 | C1-O2-C3-O4 1°; O2-C3-C5-C6 103°; C3-C5-C6-O7 -170°; C5-C6-N8-C9 87°; N8-C9-C10-C11 -148° | 1.41 |

NNc1[nH]cnc1O

| conformer | shape | relative energy (kcal/mol) |
| --- | --- | --- |
| 1 | H9-N1-N2-C3 -35°; N1-N2-C3-N4 -110°; N6-C7-O8-H14 -1° | 0.00 |
| 2 | H9-N1-N2-C3 -162°; N1-N2-C3-N4 78°; N6-C7-O8-H14 1° | 0.65 |
| 3 | H9-N1-N2-C3 -132°; N1-N2-C3-N4 158°; N6-C7-O8-H14 -159° | 4.87 |